Conformers of COC(=O)NC[N+](=O)[O-] (calculated, isolated molecules, atoms numbered as in the SMILES, hydrogens last, ±0.1 kcal/mol):

| conformer | shape | ΔE (kcal/mol) |
| --- | --- | --- |
| 1 | C1-O2-C3-O4 -1°; O2-C3-N5-C6 -167°; C3-N5-C6-N7 76°; N5-C6-N7-O8 5° | 0.00 |
| 2 | C1-O2-C3-O4 -1°; O2-C3-N5-C6 -16°; C3-N5-C6-N7 -70°; N5-C6-N7-O8 -4° | 1.39 |
| 3 | C1-O2-C3-O4 0°; O2-C3-N5-C6 1°; C3-N5-C6-N7 178°; N5-C6-N7-O8 -180° | 5.76 |